Heats of reaction (computed, isolated molecules, 298.15 K, from a machine-learned potential, ±3 kJ/mol)

| reaction | type | reaction enthalpy (kJ/mol) |
| --- | --- | --- |
| CC(=O)NC(N)=S + O (water) -> CC(=O)O (acetic acid) + NC(N)=S | hydrolysis of the C(=O)-N bond | 14.1 |
| N=C(N)Cc1ccc(Cl)cc1 + O[N+](=O)[O-] (nitric acid) -> N=C(N)Cc1ccc(Cl)c([N+](=O)[O-])c1 + O (water) | nitration of the aromatic ring with nitric acid | -95.8 |
| CC(C)C(O)C(O)C=O + ClCl (chlorine) -> CC(CCl)C(O)C(O)C=O + Cl (hydrogen chloride) | chlorination of a saturated carbon | -121.7 |
| CCC(C)C(F)(F)F + C (methane) -> CC (ethane) + CCCC(F)(F)F | exchange of groups with methane | 14.3 |
| CCC(Cc1ccncc1)N=O + ClCl (chlorine) -> CCC(Cc1ccnc(Cl)c1)N=O + Cl (hydrogen chloride) | chlorination of the aromatic ring | -128.9 |
| Fc1nc(C(F)(F)F)cs1 + O[N+](=O)[O-] (nitric acid) -> O=[N+]([O-])c1sc(F)nc1C(F)(F)F + O (water) | nitration of the aromatic ring with nitric acid | -67.4 |
| C=Cc1ncc(C(C)(C)C)cn1 + Cl (hydrogen chloride) -> CC(Cl)c1ncc(C(C)(C)C)cn1 | addition of hydrogen chloride to the C=C bond | -56.0 |
| COc1ccc(C2C(=O)NC(=O)C2B(O)O)cc1 + ClCl (chlorine) -> COc1ccc(C2C(=O)NC(=O)C2B(O)O)cc1Cl + Cl (hydrogen chloride) | chlorination of the aromatic ring | -114.8 |
| O=C(CCCO)C(=O)Cc1ccccc1 + CN (methylamine) -> CN=C(CCCO)C(=O)Cc1ccccc1 + O (water) | imine formation with methylamine | -16.9 |
| CS(=O)(=O)C1CCC(C#N)CC1 + O (water) -> CS(=O)(=O)C1CCC(C(N)=O)CC1 | addition of water to the C≡N bond | -71.4 |
| FCCOC(F)(F)F + ClCl (chlorine) -> FCC(Cl)OC(F)(F)F + Cl (hydrogen chloride) | chlorination of a saturated carbon | -117.0 |